**Calculated bond lengths and angles (gas phase, atoms numbered as in the SMILES, hydrogens last)**

**CC[C@@H](O[C@H]1[C@@H](F)[C@H](OC)[C@@]1(C#N)C(C)=O)c1ccccc1**

{"bond": "C1-C2", "length_angstrom": 1.521}
{"bond": "C2-C3", "length_angstrom": 1.518}
{"bond": "C3-O4", "length_angstrom": 1.438}
{"bond": "O4-C5", "length_angstrom": 1.397}
{"bond": "C5-C6", "length_angstrom": 1.547}
{"bond": "C6-F7", "length_angstrom": 1.370}
{"bond": "C6-C8", "length_angstrom": 1.516}
{"bond": "C8-O9", "length_angstrom": 1.381}
{"bond": "O9-C10", "length_angstrom": 1.419}
{"bond": "C8-C11", "length_angstrom": 1.569}
{"bond": "C11-C12", "length_angstrom": 1.453}
{"bond": "C12#N13", "length_angstrom": 1.157}
{"bond": "C11-C14", "length_angstrom": 1.535}
{"bond": "C14-C15", "length_angstrom": 1.500}
{"bond": "C14=O16", "length_angstrom": 1.205}
{"bond": "C3-C17", "length_angstrom": 1.508}
{"bond": "C17:C18", "length_angstrom": 1.396}
{"bond": "C18:C19", "length_angstrom": 1.389}
{"bond": "C19:C20", "length_angstrom": 1.393}
{"bond": "C20:C21", "length_angstrom": 1.389}
{"bond": "C21:C22", "length_angstrom": 1.393}
{"bond": "C11-C5", "length_angstrom": 1.566}
{"bond": "C22:C17", "length_angstrom": 1.391}

{"angle": "C1-C2-C3", "value_degrees": 112.7}
{"angle": "C2-C3-O4", "value_degrees": 106.3}
{"angle": "C2-C3-C17", "value_degrees": 112.8}
{"angle": "O4-C3-C17", "value_degrees": 110.6}
{"angle": "C3-O4-C5", "value_degrees": 113.4}
{"angle": "O4-C5-C6", "value_degrees": 113.5}
{"angle": "O4-C5-C11", "value_degrees": 107.3}
{"angle": "C6-C5-C11", "value_degrees": 87.1}
{"angle": "C5-C6-F7", "value_degrees": 117.0}
{"angle": "C5-C6-C8", "value_degrees": 90.0}
{"angle": "F7-C6-C8", "value_degrees": 117.0}
{"angle": "C6-C8-O9", "value_degrees": 115.1}
{"angle": "C6-C8-C11", "value_degrees": 88.0}
{"angle": "O9-C8-C11", "value_degrees": 119.6}

**CC[C@@H](O[C@@H]1CC[C@H](C(=O)OC)C1)c1ccn(C)c1**

{"bond": "C1-C2", "length_angstrom": 1.521}
{"bond": "C2-C3", "length_angstrom": 1.520}
{"bond": "C3-O4", "length_angstrom": 1.427}
{"bond": "O4-C5", "length_angstrom": 1.411}
{"bond": "C5-C6", "length_angstrom": 1.527}
{"bond": "C6-C7", "length_angstrom": 1.528}
{"bond": "C7-C8", "length_angstrom": 1.545}
{"bond": "C8-C9", "length_angstrom": 1.505}
{"bond": "C9=O10", "length_angstrom": 1.205}
{"bond": "C9-O11", "length_angstrom": 1.346}
{"bond": "O11-C12", "length_angstrom": 1.431}
{"bond": "C8-C13", "length_angstrom": 1.547}
{"bond": "C3-C14", "length_angstrom": 1.495}
{"bond": "C14:C15", "length_angstrom": 1.422}
{"bond": "C15:C16", "length_angstrom": 1.374}
{"bond": "C16:N17", "length_angstrom": 1.369}
{"bond": "N17-C18", "length_angstrom": 1.444}
{"bond": "N17:C19", "length_angstrom": 1.368}
{"bond": "C13-C5", "length_angstrom": 1.524}
{"bond": "C19:C14", "length_angstrom": 1.376}

{"angle": "C1-C2-C3", "value_degrees": 112.9}
{"angle": "C2-C3-O4", "value_degrees": 106.3}
{"angle": "C2-C3-C14", "value_degrees": 112.6}
{"angle": "O4-C3-C14", "value_degrees": 112.4}
{"angle": "C3-O4-C5", "value_degrees": 114.8}
{"angle": "O4-C5-C6", "value_degrees": 115.9}
{"angle": "O4-C5-C13", "value_degrees": 109.1}
{"angle": "C6-C5-C13", "value_degrees": 102.8}
{"angle": "C5-C6-C7", "value_degrees": 102.9}
{"angle": "C6-C7-C8", "value_degrees": 105.5}
{"angle": "C7-C8-C9", "value_degrees": 113.1}
{"angle": "C7-C8-C13", "value_degrees": 105.7}
{"angle": "C9-C8-C13", "value_degrees": 109.9}
{"angle": "C8-C9-O10", "value_degrees": 126.2}

**CC[C@@H](OC1CCCC1)C1CCC1**

{"bond": "C1-C2", "length_angstrom": 1.523}
{"bond": "C2-C3", "length_angstrom": 1.522}
{"bond": "C3-O4", "length_angstrom": 1.425}
{"bond": "O4-C5", "length_angstrom": 1.421}
{"bond": "C5-C6", "length_angstrom": 1.519}
{"bond": "C6-C7", "length_angstrom": 1.541}
{"bond": "C7-C8", "length_angstrom": 1.548}
{"bond": "C8-C9", "length_angstrom": 1.534}
{"bond": "C3-C10", "length_angstrom": 1.517}
{"bond": "C10-C11", "length_angstrom": 1.546}
{"bond": "C11-C12", "length_angstrom": 1.544}
{"bond": "C12-C13", "length_angstrom": 1.545}
{"bond": "C9-C5", "length_angstrom": 1.526}
{"bond": "C13-C10", "length_angstrom": 1.546}

{"angle": "C1-C2-C3", "value_degrees": 113.7}
{"angle": "C2-C3-O4", "value_degrees": 107.9}
{"angle": "C2-C3-C10", "value_degrees": 112.6}
{"angle": "O4-C3-C10", "value_degrees": 109.5}
{"angle": "C3-O4-C5", "value_degrees": 114.4}
{"angle": "O4-C5-C6", "value_degrees": 107.0}
{"angle": "O4-C5-C9", "value_degrees": 111.2}
{"angle": "C6-C5-C9", "value_degrees": 102.8}
{"angle": "C5-C6-C7", "value_degrees": 104.8}
{"angle": "C6-C7-C8", "value_degrees": 105.8}
{"angle": "C7-C8-C9", "value_degrees": 105.3}
{"angle": "C8-C9-C5", "value_degrees": 103.4}
{"angle": "C3-C10-C11", "value_degrees": 119.4}
{"angle": "C3-C10-C13", "value_degrees": 118.5}

**CC[C@@H](OCCl)c1cc[nH]c1**

{"bond": "C1-C2", "length_angstrom": 1.521}
{"bond": "C2-C3", "length_angstrom": 1.518}
{"bond": "C3-O4", "length_angstrom": 1.442}
{"bond": "O4-C5", "length_angstrom": 1.368}
{"bond": "C5-Cl6", "length_angstrom": 1.820}
{"bond": "C3-C7", "length_angstrom": 1.492}
{"bond": "C7:C8", "length_angstrom": 1.426}
{"bond": "C8:C9", "length_angstrom": 1.372}
{"bond": "C9:N10", "length_angstrom": 1.370}
{"bond": "N10:C11", "length_angstrom": 1.367}
{"bond": "C11:C7", "length_angstrom": 1.374}

{"angle": "C1-C2-C3", "value_degrees": 112.2}
{"angle": "C2-C3-O4", "value_degrees": 105.4}
{"angle": "C2-C3-C7", "value_degrees": 113.5}
{"angle": "O4-C3-C7", "value_degrees": 111.8}
{"angle": "C3-O4-C5", "value_degrees": 115.0}
{"angle": "O4-C5-Cl6", "value_degrees": 112.7}
{"angle": "C3-C7-C8", "value_degrees": 127.2}
{"angle": "C3-C7-C11", "value_degrees": 125.8}
{"angle": "C8-C7-C11", "value_degrees": 107.0}
{"angle": "C7-C8-C9", "value_degrees": 107.4}
{"angle": "C8-C9-N10", "value_degrees": 107.9}
{"angle": "C9-N10-C11", "value_degrees": 109.7}
{"angle": "N10-C11-C7", "value_degrees": 108.1}